Enthalpies of isomers, calculated (gas phase, 298.15 K, ±0.01 eV)

C10H16O2

{"isomer": "O=C(O)[C@H]1CCC[C@@H](C2CC2)C1", "relative_enthalpy_ev": 0.000}
{"isomer": "O=C(O)[C@H]1CCC[C@H](C2CC2)C1", "relative_enthalpy_ev": 0.017}

C9H9F3

{"isomer": "C#C[C@H]1C=CCC[C@@H]1C(F)(F)F", "relative_enthalpy_ev": 0.000}
{"isomer": "C#C[C@H]1C=CCC[C@H]1C(F)(F)F", "relative_enthalpy_ev": 0.012}

C8H16N2OSi

{"isomer": "CC(=O)N/N=C/C=C/[Si](C)(C)C", "relative_enthalpy_ev": 0.000}
{"isomer": "CC(=O)N/N=C/C=C\\[Si](C)(C)C", "relative_enthalpy_ev": 0.092}
{"isomer": "CC(=O)N/N=C\\C=C\\[Si](C)(C)C", "relative_enthalpy_ev": 0.106}
{"isomer": "CC(=O)N/N=C\\C=C/[Si](C)(C)C", "relative_enthalpy_ev": 0.203}

C16H24N2OS

{"isomer": "Cc1cc(CO[C@H]2CCSC[C@H]3CCCC[C@@H]32)cnn1", "relative_enthalpy_ev": 0.000}
{"isomer": "Cc1cc(CO[C@H]2CCSC[C@@H]3CCCC[C@@H]32)cnn1", "relative_enthalpy_ev": 0.025}
{"isomer": "Cc1cc(CO[C@H]2CCSC[C@@H]3CCCC[C@H]32)cnn1", "relative_enthalpy_ev": 0.035}
{"isomer": "Cc1cc(CO[C@H]2CCSC[C@H]3CCCC[C@H]32)cnn1", "relative_enthalpy_ev": 0.130}

C16H31NO3Si

{"isomer": "CO[C@H]1CCCC[C@H]([Si](C)(C)C)[C@@H]2CCCC[C@@]21[N+](=O)[O-]", "relative_enthalpy_ev": 0.000}
{"isomer": "CO[C@H]1CCCC[C@H]([Si](C)(C)C)[C@H]2CCCC[C@]12[N+](=O)[O-]", "relative_enthalpy_ev": 0.069}
{"isomer": "CO[C@H]1CCCC[C@H]([Si](C)(C)C)[C@@H]2CCCC[C@]21[N+](=O)[O-]", "relative_enthalpy_ev": 0.090}
{"isomer": "CO[C@H]1CCCC[C@@H]([Si](C)(C)C)[C@H]2CCCC[C@]12[N+](=O)[O-]", "relative_enthalpy_ev": 0.126}

C7H6BrClN2OS

{"isomer": "O/N=C/[C@H]1c2ncsc2C[C@@]1(Cl)Br", "relative_enthalpy_ev": 0.000}
{"isomer": "O/N=C/[C@H]1c2ncsc2C[C@]1(Cl)Br", "relative_enthalpy_ev": 0.003}
{"isomer": "O/N=C\\[C@H]1c2ncsc2C[C@@]1(Cl)Br", "relative_enthalpy_ev": 0.035}
{"isomer": "O/N=C\\[C@H]1c2ncsc2C[C@]1(Cl)Br", "relative_enthalpy_ev": 0.050}

C9H16O

{"isomer": "C=CC/C=C(\\O)CC(C)C", "relative_enthalpy_ev": 0.000}
{"isomer": "C=CC/C=C(/O)CC(C)C", "relative_enthalpy_ev": 0.084}

C17H28O3

{"isomer": "C=C[C@H]1OCC[C@](O)(/C=C/C2CCCCCCC2)[C@H]1O", "relative_enthalpy_ev": 0.000}
{"isomer": "C=C[C@H]1OCC[C@](O)(/C=C/C2CCCCCCC2)[C@@H]1O", "relative_enthalpy_ev": 0.031}
{"isomer": "C=C[C@H]1OCC[C@](O)(/C=C\\C2CCCCCCC2)[C@H]1O", "relative_enthalpy_ev": 0.132}
{"isomer": "C=C[C@H]1OCC[C@](O)(/C=C\\C2CCCCCCC2)[C@@H]1O", "relative_enthalpy_ev": 0.162}